## Calculated reaction thermochemistry (gas phase, 298.15 K, from a machine-learned potential, ±0.6 kcal/mol)

| reaction | ΔH (kcal/mol) |
| --- | --- |
| COCC(C)(C)C(C)=O + C#N (hydrogen cyanide) -> COCC(C)(C)C(C)(O)C#N | -13.7 |
| COCC(C)(C)C(C)=O + ClCl (chlorine) -> COCC(C)(CCl)C(C)=O + Cl (hydrogen chloride) | -28.9 |
| COCC(C)(C)C(C)=O + [H][H] (hydrogen) -> COCC(C)(C)C(C)O | -15.2 |
| COCC(C)(C)C(C)=O + C (methane) -> CC (ethane) + COCC(C)(C)C=O | 9.1 |
| OC1COC(C2CC2)C1 -> O=C1COC(C2CC2)C1 + [H][H] (hydrogen) | 14.3 |
| OC1COC(C2CC2)C1 + ClCl (chlorine) -> OC1COC(Cl)(C2CC2)C1 + Cl (hydrogen chloride) | -37.1 |
| OC1COC(C2CC2)C1 -> C1=CC(C2CC2)OC1 + O (water) | 10.4 |
| OC1COC(C2CC2)C1 + [H][H] (hydrogen) -> CCCC1CC(O)CO1 | -36.2 |
| C=CC1CC(O)CO1 -> C=CC1C=CCO1 + O (water) | 10.9 |
| C=CC1CC(O)CO1 + ClCl (chlorine) -> C=CC1CC(O)(Cl)CO1 + Cl (hydrogen chloride) | -32.3 |
| C=CC1CC(O)CO1 + Br (hydrogen bromide) -> CC(Br)C1CC(O)CO1 | -20.7 |
| C=CC1CC(O)CO1 + Br (hydrogen bromide) -> OC1COC(CCBr)C1 | -18.1 |